Distorted molecules: calculated positions (Å) and forces (eV/Å, ±0.009); atoms in the order of the SMILES, hydrogens last

C/N=C(\S)CC=O

Energy above the relaxed shape: 3.18 eV

14
positions, forces
C -2.05 -1.17 0.33 -2.39 0.59 -3.51
N -1.17 -0.10 -0.43 -1.41 -1.64 1.60
C -0.08 0.24 0.14 -2.18 -3.03 -0.37
S 0.42 -0.71 1.62 -0.68 0.68 -1.03
C 0.79 1.15 -0.59 4.99 -1.67 11.27
C 2.01 0.53 -1.06 5.40 0.47 5.86
O 3.09 0.64 -0.32 -4.24 -0.82 -4.12
H -3.04 -1.30 -0.45 2.78 0.29 2.36
H -1.64 -2.19 0.47 0.43 0.71 -0.42
H -2.44 -0.85 1.30 0.24 0.48 -0.14
H 1.49 0.00 1.70 1.46 0.57 0.50
H 1.04 1.93 0.41 0.09 -1.69 -2.96
H 0.47 1.70 -1.23 -5.13 6.00 -7.54
H 1.84 -0.20 -1.80 0.64 -0.94 -1.51

CC(=O)OC(=O)CCC(=O)C(=O)O

Energy above the relaxed shape: 0.56 eV

21
positions, forces
C -2.90 0.85 2.61 0.02 -0.02 -0.03
C -2.43 0.61 1.21 0.03 0.02 0.03
O -3.02 0.02 0.35 -0.01 -0.01 0.00
O -1.21 1.22 1.03 -0.01 0.02 0.05
C -0.43 1.02 -0.11 -0.18 -0.09 0.03
O 0.30 1.90 -0.42 0.03 0.05 0.00
C -0.51 -0.32 -0.80 0.58 0.80 -0.99
C 0.76 -0.45 -1.71 -1.53 -7.08 6.05
C 1.96 -0.68 -0.78 -0.05 0.86 -0.84
O 1.97 -0.68 0.43 -0.33 -0.16 -0.32
C 3.30 -0.84 -1.52 0.05 -0.20 0.15
O 3.38 -0.90 -2.71 0.00 0.06 -0.03
O 4.34 -0.91 -0.69 0.08 0.00 0.00
H -2.17 0.45 3.31 -0.01 0.00 0.00
H -3.86 0.37 2.75 -0.01 0.00 0.00
H -2.98 1.92 2.78 0.00 0.01 0.01
H -1.40 -0.33 -1.42 -0.09 0.03 0.05
H -0.64 -1.10 -0.05 0.32 -0.11 -0.20
H 0.91 0.26 -2.34 0.89 4.59 -4.04
H 0.65 -1.46 -2.22 0.20 1.24 0.11
H 3.99 -0.85 0.21 0.01 -0.01 -0.01